Enthalpies of homolysis, calculated (isolated molecules, 298.15 K, ±0.02 eV)

COC(=O)C1CCCC(C(N)=O)C1

bond	radicals formed	enthalpy of homolysis (eV)
C-C	COC(=O)C1C[CH]CCC1 + N[C]=O	3.730
C-O	methyl radical, [CH3] + NC(=O)C1CCCC(C([O])=O)C1	3.749
C-H	COC(=O)[C]1CCCC(C(N)=O)C1 + hydrogen atom, [H]	3.928
C-H	COC(=O)C1CCC[C](C(N)=O)C1 + hydrogen atom, [H]	3.989
C-C	CO[C]=O + NC(=O)C1C[CH]CCC1	4.005
C-N	COC(=O)C1CCCC([C]=O)C1 + amino radical, [NH2]	4.265
C-H	COC(=O)C1[CH]C(C(N)=O)CCC1 + hydrogen atom, [H]	4.289
C-H	COC(=O)C1C[CH]CC(C(N)=O)C1 + hydrogen atom, [H]	4.289
C-H	[CH2]OC(=O)C1CCCC(C(N)=O)C1 + hydrogen atom, [H]	4.306
C-H	COC(=O)C1CC[CH]C(C(N)=O)C1 + hydrogen atom, [H]	4.308
C-O	methoxy radical, C[O] + NC(=O)C1CCCC([C]=O)C1	4.313
C-H	COC(=O)C1[CH]CCC(C(N)=O)C1 + hydrogen atom, [H]	4.342
N-H	COC(=O)C1CCCC(C([NH])=O)C1 + hydrogen atom, [H]	4.847

NCSc1c(Cl)ccc(Cl)c1C=O

bond	radicals formed	enthalpy of homolysis (eV)
C-S	[CH2]N + O=Cc1c(Cl)ccc(Cl)c1[S]	2.572
C-N	amino radical, [NH2] + [CH2]Sc1c(Cl)ccc(Cl)c1C=O	3.560
C-S	NC[S] + O=Cc1[c]c(Cl)ccc1Cl	3.730
C-H	NCSc1c(Cl)ccc(Cl)c1[C]=O + hydrogen atom, [H]	3.801
C-H	N[CH]Sc1c(Cl)ccc(Cl)c1C=O + hydrogen atom, [H]	3.894
C-C	NCSc1[c]c(Cl)ccc1Cl + formyl radical, [CH]=O	4.066
C-Cl	NCSc1c(C=O)[c]ccc1Cl + chlorine atom, [Cl]	4.066
C-Cl	NCSc1[c]ccc(Cl)c1C=O + chlorine atom, [Cl]	4.154
N-H	[NH]CSc1c(Cl)ccc(Cl)c1C=O + hydrogen atom, [H]	4.445
C-H	NCSc1c(Cl)[c]cc(Cl)c1C=O + hydrogen atom, [H]	4.953
C-H	NCSc1c(Cl)c[c]c(Cl)c1C=O + hydrogen atom, [H]	4.976

NCCNS(=O)(=O)c1cccc(N)c1

bond	radicals formed	enthalpy of homolysis (eV)
N-S	[NH]CCN + Nc1cccc([S](=O)=O)c1	3.265
C-C	[CH2]N + [CH2]NS(=O)(=O)c1cccc(N)c1	3.482
C-S	NCCN[S](=O)=O + Nc1c[c]ccc1	3.695
C-N	amino radical, [NH2] + [CH2]CNS(=O)(=O)c1cccc(N)c1	3.825
C-N	[CH2]CN + [NH]S(=O)(=O)c1cccc(N)c1	4.001
C-H	N[CH]CNS(=O)(=O)c1cccc(N)c1 + hydrogen atom, [H]	4.007
N-H	[NH]c1cccc(S(=O)(=O)NCCN)c1 + hydrogen atom, [H]	4.010
C-H	NC[CH]NS(=O)(=O)c1cccc(N)c1 + hydrogen atom, [H]	4.080
N-H	[NH]CCNS(=O)(=O)c1cccc(N)c1 + hydrogen atom, [H]	4.347
N-H	NCC[N]S(=O)(=O)c1cccc(N)c1 + hydrogen atom, [H]	4.476
C-N	NCCNS(=O)(=O)c1c[c]ccc1 + amino radical, [NH2]	4.552
C-H	NCCNS(=O)(=O)c1c[c]cc(N)c1 + hydrogen atom, [H]	4.891
C-H	NCCNS(=O)(=O)c1cc[c]c(N)c1 + hydrogen atom, [H]	4.920
C-H	NCCNS(=O)(=O)c1[c]c(N)ccc1 + hydrogen atom, [H]	4.972
C-H	NCCNS(=O)(=O)c1[c]ccc(N)c1 + hydrogen atom, [H]	4.992

CC1CC(=O)N(N(C)C)C1

bond	radicals formed	enthalpy of homolysis (eV)
C-N	C[N]N1CC(C)CC1=O + methyl radical, [CH3]	2.916
N-N	CC1C[N]C(=O)C1 + C[N]C	3.018
C-C	methyl radical, [CH3] + CN(C)N1C[CH]CC1=O	3.820
C-H	CC1[CH]N(N(C)C)C(=O)C1 + hydrogen atom, [H]	4.038
C-H	CC1[CH]C(=O)N(N(C)C)C1 + hydrogen atom, [H]	4.138
C-H	[CH2]N(C)N1CC(C)CC1=O + hydrogen atom, [H]	4.148
C-H	C[C]1CC(=O)N(N(C)C)C1 + hydrogen atom, [H]	4.171
C-H	[CH2]C1CC(=O)N(N(C)C)C1 + hydrogen atom, [H]	4.415